Heats of reaction (computed, gas phase, 298.15 K, machine-learned potential, ±0.04 eV)

reaction: type, reaction enthalpy (eV), Gibbs energy of reaction (eV), log10 K
- FC(F)(F)OC#Cc1c(C#Cc2csnn2)ncc2nocc12 + ClCl = FC(F)(F)OC#Cc1c(C#Cc2nnsc2Cl)ncc2nocc12 + Cl: chlorination of the aromatic ring, -0.983, -0.944, 16.0
- FC(F)(F)OC#Cc1c(C#Cc2csnn2)ncc2nocc12 + O[N+](=O)[O-] = O=[N+]([O-])c1onc2cnc(C#Cc3csnn3)c(C#COC(F)(F)F)c12 + O: nitration of the aromatic ring with nitric acid, -0.730, -0.660, 11.2
- FC(F)(F)OC#Cc1c(C#Cc2csnn2)ncc2nocc12 + [H][H] = FC(F)(F)OC#Cc1c(C=Cc2csnn2)ncc2nocc12: hydrogenation of the C#C bond to C=C, -2.031, -1.634, 27.6
- FC(F)(F)OC#Cc1c(C#Cc2csnn2)ncc2nocc12 + O[N+](=O)[O-] = O=[N+]([O-])c1nc(C#Cc2csnn2)c(C#COC(F)(F)F)c2conc12 + O: nitration of the aromatic ring with nitric acid, -0.929, -0.866, 14.6
- FC(F)(F)OC#Cc1cccs1 + [H][H] = FC(F)(F)OC=Cc1cccs1: hydrogenation of the C#C bond to C=C, -2.435, -2.022, 34.2
- FC(F)(F)OC#Cc1cccs1 + C = C#COC(F)(F)F + Cc1cccs1: exchange of groups with methane, 0.309, 0.205, -3.5
- FC(F)(F)OC#Cc1cccs1 + ClCl = FC(F)(F)OC#Cc1ccc(Cl)s1 + Cl: chlorination of the aromatic ring, -1.086, -1.060, 17.9
- FC(F)(F)OC#Cc1cccs1 + ClCl = FC(F)(F)OC#Cc1sccc1Cl + Cl: chlorination of the aromatic ring, -1.187, -1.159, 19.6
- FC(F)(F)OC#Cc1cnn(CCl)n1 + ClCl = FC(F)(F)OC#Cc1cnn(C(Cl)Cl)n1 + Cl: chlorination of a saturated carbon, -0.963, -0.928, 15.7
- FC(F)(F)OC#Cc1cnn(CCl)n1 + C = C#COC(F)(F)F + Cc1cnn(CCl)n1: exchange of groups with methane, 0.179, 0.050, -0.8
- FC(F)(F)OC#Cc1cnn(CCl)n1 + [H][H] = FC(F)(F)OC=Cc1cnn(CCl)n1: hydrogenation of the C#C bond to C=C, -2.526, -2.116, 35.8
- FC(F)(F)OC#Cc1cnn(CCl)n1 + O[N+](=O)[O-] = O=[N+]([O-])c1nn(CCl)nc1C#COC(F)(F)F + O: nitration of the aromatic ring with nitric acid, -0.893, -0.821, 13.9